## Tautomeric equilibria (computed, gas phase, 298.15 K, ±2 kJ/mol)

tautomer A          tautomer B          ΔH (A to B) (kJ/mol)  ΔG (A to B) (kJ/mol)
C=CC(OC=CC(C)=O)SC  C=CC(OC=CC(=C)O)SC  44                    48